Calculated enthalpies of homolysis (gas phase, 298.15 K, from a machine-learned potential, ±0.03 eV)

CC(CCO)c1[nH]ncc1C(=O)O:

{"bond": "C-H", "radicals_formed": "CC(CCO)c1[nH]n[c]c1C(=O)O + hydrogen atom ([H])", "enthalpy_of_homolysis_ev": 5.129}
{"bond": "C-C", "radicals_formed": "CC(CCO)c1[c]cn[nH]1 + O=[C]O", "enthalpy_of_homolysis_ev": 5.101}
{"bond": "C-C", "radicals_formed": "C[CH]CCO + O=C(O)c1[c][nH]nc1", "enthalpy_of_homolysis_ev": 5.009}
{"bond": "O-H", "radicals_formed": "CC(CCO)c1[nH]ncc1C([O])=O + hydrogen atom ([H])", "enthalpy_of_homolysis_ev": 4.820}
{"bond": "C-O", "radicals_formed": "CC(CCO)c1[nH]ncc1[C]=O + hydroxyl radical ([OH])", "enthalpy_of_homolysis_ev": 4.809}
{"bond": "N-H", "radicals_formed": "CC(CCO)C1=C(C(=O)O)C=N[N]1 + hydrogen atom ([H])", "enthalpy_of_homolysis_ev": 4.729}
{"bond": "O-H", "radicals_formed": "CC(CC[O])c1[nH]ncc1C(=O)O + hydrogen atom ([H])", "enthalpy_of_homolysis_ev": 4.655}
{"bond": "C-H", "radicals_formed": "[CH2]C(CCO)c1[nH]ncc1C(=O)O + hydrogen atom ([H])", "enthalpy_of_homolysis_ev": 4.394}
{"bond": "C-H", "radicals_formed": "CC([CH]CO)c1[nH]ncc1C(=O)O + hydrogen atom ([H])", "enthalpy_of_homolysis_ev": 4.359}
{"bond": "C-O", "radicals_formed": "[CH2]CC(C)c1[nH]ncc1C(=O)O + hydroxyl radical ([OH])", "enthalpy_of_homolysis_ev": 4.222}
{"bond": "C-H", "radicals_formed": "CC(C[CH]O)c1[nH]ncc1C(=O)O + hydrogen atom ([H])", "enthalpy_of_homolysis_ev": 4.141}
{"bond": "C-H", "radicals_formed": "C[C](CCO)c1[nH]ncc1C(=O)O + hydrogen atom ([H])", "enthalpy_of_homolysis_ev": 3.894}
{"bond": "C-C", "radicals_formed": "[CH2]C(C)c1[nH]ncc1C(=O)O + [CH2]O", "enthalpy_of_homolysis_ev": 3.889}
{"bond": "C-C", "radicals_formed": "C[CH]c1[nH]ncc1C(=O)O + [CH2]CO", "enthalpy_of_homolysis_ev": 3.477}
{"bond": "C-C", "radicals_formed": "methyl radical ([CH3]) + O=C(O)c1cn[nH]c1[CH]CCO", "enthalpy_of_homolysis_ev": 3.436}

CC(CCO)c1c[nH]c(C#Cc2cncnn2)n1:

{"bond": "C-C", "radicals_formed": "CC(CCO)c1c[nH][c]n1 + [C]#Cc1cncnn1", "enthalpy_of_homolysis_ev": 6.338}
{"bond": "C-C", "radicals_formed": "[C]#Cc1nc(C(C)CCO)c[nH]1 + [c]1cncnn1", "enthalpy_of_homolysis_ev": 5.623}
{"bond": "C-H", "radicals_formed": "CC(CCO)c1[c][nH]c(C#Cc2cncnn2)n1 + hydrogen atom ([H])", "enthalpy_of_homolysis_ev": 5.232}
{"bond": "C-C", "radicals_formed": "C[CH]CCO + C(#Cc1n[c]c[nH]1)c1cncnn1", "enthalpy_of_homolysis_ev": 4.826}
{"bond": "C-H", "radicals_formed": "CC(CCO)c1c[nH]c(C#Cc2cn[c]nn2)n1 + hydrogen atom ([H])", "enthalpy_of_homolysis_ev": 4.811}
{"bond": "O-H", "radicals_formed": "CC(CC[O])c1c[nH]c(C#Cc2cncnn2)n1 + hydrogen atom ([H])", "enthalpy_of_homolysis_ev": 4.626}
{"bond": "C-H", "radicals_formed": "CC(CCO)c1c[nH]c(C#Cc2[c]ncnn2)n1 + hydrogen atom ([H])", "enthalpy_of_homolysis_ev": 4.610}
{"bond": "C-H", "radicals_formed": "[CH2]C(CCO)c1c[nH]c(C#Cc2cncnn2)n1 + hydrogen atom ([H])", "enthalpy_of_homolysis_ev": 4.459}
{"bond": "C-H", "radicals_formed": "CC([CH]CO)c1c[nH]c(C#Cc2cncnn2)n1 + hydrogen atom ([H])", "enthalpy_of_homolysis_ev": 4.327}
{"bond": "C-O", "radicals_formed": "[CH2]CC(C)c1c[nH]c(C#Cc2cncnn2)n1 + hydroxyl radical ([OH])", "enthalpy_of_homolysis_ev": 4.212}
{"bond": "C-H", "radicals_formed": "CC(C[CH]O)c1c[nH]c(C#Cc2cncnn2)n1 + hydrogen atom ([H])", "enthalpy_of_homolysis_ev": 4.076}
{"bond": "N-H", "radicals_formed": "CC(CCO)C1=C[N]C(C#Cc2cncnn2)=N1 + hydrogen atom ([H])", "enthalpy_of_homolysis_ev": 4.011}
{"bond": "C-C", "radicals_formed": "[CH2]C(C)c1c[nH]c(C#Cc2cncnn2)n1 + [CH2]O", "enthalpy_of_homolysis_ev": 3.928}
{"bond": "C-H", "radicals_formed": "C[C](CCO)c1c[nH]c(C#Cc2cncnn2)n1 + hydrogen atom ([H])", "enthalpy_of_homolysis_ev": 3.831}
{"bond": "C-C", "radicals_formed": "C[CH]c1c[nH]c(C#Cc2cncnn2)n1 + [CH2]CO", "enthalpy_of_homolysis_ev": 3.544}
{"bond": "C-C", "radicals_formed": "methyl radical ([CH3]) + OCC[CH]c1c[nH]c(C#Cc2cncnn2)n1", "enthalpy_of_homolysis_ev": 3.458}